Isomers (computed, isolated molecules, 298.15 K)

C13H19N3O2 (±1.2 kJ/mol)

isomer,enthalpy above the lowest of these (kJ/mol)
O=C(Oc1cc[nH]c1)[C@H]1CN[C@H]2CNCC[C@@H]2C1,0.0
O=C(Oc1cc[nH]c1)[C@H]1CN[C@H]2CNCC[C@H]2C1,3.3
O=C(Oc1cc[nH]c1)[C@H]1CN[C@@H]2CNCC[C@@H]2C1,3.9
O=C(Oc1cc[nH]c1)[C@H]1CN[C@@H]2CNCC[C@H]2C1,2.1

C12H13ClO2S (±3 kJ/mol)

isomer,enthalpy above the lowest of these (kJ/mol)
C=C[C@H](O/C=C\c1ccc(Cl)cc1)[S@@](C)=O,192.4
CC(=O)CCOC(=S)Cc1ccc(Cl)cc1,0.0
C[S@](=O)[C@@H]1CC[C@H](c2ccc(Cl)cc2)C1=O,32.7
CC(=O)CCC(=S)OCc1ccc(Cl)cc1,3.6

C8H9BO3S (±2 kJ/mol)

isomer,enthalpy above the lowest of these (kJ/mol)
OB(O)CC(=S)Oc1ccccc1,0.0
O=C[C@H](/C=C/c1cccs1)B(O)O,51.7
OB(O)C(=S)COc1ccccc1,67.0

C11H14 (±0.9 kJ/mol)

isomer,enthalpy above the lowest of these (kJ/mol)
CC#C/C=C\C=C\C1CCC1,0.0
CC#C/C=C/C=C/C1CCC1,1.0
CC#C/C=C\C=C/C1CCC1,6.0
CC#C/C=C/C=C\C1CCC1,6.2